Geometry (calculated, isolated molecules, Å, at the energy minimum)

17
C5H7NO4
H 2.9693 2.9907 1.1026
H -1.1797 -1.2563 1.3428
H 0.0796 -2.0119 0.4270
O 1.9151 2.1407 -0.3881
N 0.3525 0.5585 0.1146
C 0.9690 1.2955 -0.7277
H -2.4320 -1.2282 -1.4697
O -2.6867 -2.1339 -1.2022
H 0.7909 1.2851 -1.7995
O -1.3867 0.1510 -1.3425
H 1.2959 2.5459 1.5515
C 2.1920 2.2418 1.0181
H 2.5293 1.2813 1.3970
C -1.8885 -2.5210 -0.2090
C -0.8812 -1.5097 0.3236
O -1.9565 -3.6158 0.2771
C -0.6823 -0.2137 -0.4156

Structure: CO/C=N/C(=O)CC(=O)O

17
C5H7NO4
O -0.9044 0.2557 1.5906
N -0.3521 0.1585 -1.4142
H -1.6204 -1.1418 -2.3060
H 0.5103 -3.2736 0.2873
H -1.8079 2.1821 2.3852
C 0.5407 -2.2514 -0.0715
C -0.7991 -1.0114 -1.6113
H 1.5114 -2.0175 -0.4988
O -0.4756 -2.1831 -1.0828
C 0.5020 1.6896 0.2558
O 1.9103 0.2526 -1.0229
C -0.5870 1.3624 1.2390
H 1.4164 1.8931 0.8109
C 0.7785 0.5811 -0.7404
O -1.1577 2.4742 1.7332
H 0.2320 2.5925 -0.2897
H 0.3028 -1.5629 0.7355

Structure: CO/C=N\C(=O)CC(=O)O

31
C13H14N2O2
H -2.0002 -2.4407 0.9500
H 1.9376 0.1395 -1.8509
C 2.2547 1.1678 2.4364
H 2.6855 2.8065 1.1727
H -0.5549 -0.4050 0.9871
C -0.7609 -0.0374 -1.1190
H -1.2316 2.4999 0.0248
C -1.7998 -1.8802 0.0506
C -1.3343 -0.4791 -2.3100
O -3.6747 -3.8376 -2.2425
H 3.3313 0.9849 2.5367
C 0.1405 1.1853 -1.0993
H 3.4411 0.7537 -0.0823
C -2.3541 -2.2937 -1.1526
O -3.3836 -4.0729 -0.1099
H -1.1567 0.0697 -3.2255
H 1.9525 1.7983 3.2736
H 0.2609 3.0813 1.8116
C -2.1366 -1.6131 -2.3389
H 1.7786 -0.6984 1.7662
H 1.5619 -0.5142 3.3662
C -0.2217 2.1075 0.0290
H -2.5906 -1.9675 -3.2506
C 0.6081 2.4271 1.0199
H -0.0201 1.7090 -2.0481
C 2.0192 1.9365 1.1283
C 2.4140 1.1017 -0.0522
C 1.5826 0.7601 -1.0365
N 1.4530 -0.0513 2.4741
C -1.0004 -0.7469 0.0607
N -3.2014 -3.4910 -1.1695

Structure: NC[C@H]1C=C[C@@H](c2ccc([N+](=O)[O-])cc2)C=C1

24
C8H14OS
C -1.8501 0.7515 3.7032
H -1.7129 -0.3485 -0.4097
H -1.9172 -1.3331 1.9423
O -0.4803 -0.5324 -2.5710
C 2.1839 1.3082 -3.1411
H 2.1504 0.9847 -4.1787
H -0.2252 -0.9500 2.2333
C -1.5438 0.7605 2.2135
H 1.1799 1.5474 -2.7998
C 1.7556 -1.2996 -2.3921
H -2.6652 0.0630 3.9270
H -2.1403 1.7403 4.0545
C 0.2792 -0.9173 -0.3546
C -1.1223 -0.6191 1.7065
S 2.9400 0.0388 -2.1111
H -0.7485 1.4761 1.9976
H 1.6635 -1.5074 -3.4558
H 2.1596 -2.1674 -1.8720
H -2.4215 1.0929 1.6553
H 2.8148 2.1895 -3.0579
C 0.4139 -0.8954 -1.8300
H -0.9798 0.4335 4.2776
C -0.8836 -0.6241 0.2351
H 1.1500 -1.1920 0.2281

Structure: CCC/C=C/C(=O)CSC